**Conformers of COC(=O)c1ccc(Oc2csc(S(N)(=O)=O)n2)nc1 (calculated, isolated molecules, atoms numbered as in the SMILES, hydrogens last, ±0.4 kJ/mol)**

conformer	shape	relative energy (kJ/mol)
1	C1-O2-C3-O4 0°; O2-C3-C5-C6 0°; C7-C8-O9-C10 168°; C8-O9-C10-C11 116°; S12-C13-S14-N15 -131°	0.0
2	C1-O2-C3-O4 0°; O2-C3-C5-C6 -179°; C7-C8-O9-C10 -177°; C8-O9-C10-C11 3°; S12-C13-S14-N15 -131°	0.4
3	C1-O2-C3-O4 0°; O2-C3-C5-C6 -1°; C7-C8-O9-C10 -179°; C8-O9-C10-C11 0°; S12-C13-S14-N15 -133°	1.2